Computed positions (Å), displacements from the relaxed shape (Å), forces (eV/Å, ±0.009) and work on the way back, half of force times distance (eV), distorted molecules. Atoms in the order of the SMILES, hydrogens last

C=C[C@@H](SC)S/C=C/Br:

18
positions, displacements, forces, work
C 2.212 1.257 0.673 -0.002 -0.085 0.026 -2.336 7.229 1.904 0.280
C 0.896 1.611 0.857 -0.029 -0.013 0.027 2.296 -0.048 -0.463 0.039
C -0.240 0.718 0.550 -0.018 0.028 -0.055 0.831 -1.097 1.395 0.061
S -1.105 1.220 -0.872 0.052 0.038 0.005 -2.107 0.192 -0.395 0.052
C 0.074 0.967 -2.131 -0.031 -0.024 0.011 1.051 0.033 -1.563 0.025
S 0.353 -1.029 0.607 0.010 0.014 0.003 -0.922 -0.076 -0.422 0.006
C -1.227 -1.828 0.411 -0.030 0.023 0.002 0.504 -0.927 0.948 0.017
C -1.461 -2.926 1.174 0.018 0.015 0.058 -0.501 0.533 -0.700 0.021
Br -3.054 -3.928 0.838 -0.010 0.013 0.023 0.290 0.122 0.143 -0.001
H 3.019 2.046 0.757 0.050 -0.051 -0.052 -1.139 -0.979 0.191 0.008
H 2.523 0.395 0.368 -0.028 0.033 0.030 1.474 -5.174 -1.706 0.132
H 0.570 2.617 1.140 -0.058 -0.006 0.017 0.506 -0.290 -0.088 0.015
H -0.930 0.779 1.378 0.020 -0.022 -0.031 -0.518 0.119 0.063 0.007
H 0.437 -0.091 -2.200 -0.022 -0.054 -0.026 -0.396 0.956 0.068 0.022
H 0.899 1.646 -1.874 -0.038 -0.022 0.094 0.123 -0.409 -0.514 0.022
H -0.372 1.297 -3.124 0.004 0.059 -0.038 0.478 -0.476 1.337 0.038
H -1.939 -1.466 -0.344 -0.072 -0.006 0.003 0.471 -0.181 0.369 0.016
H -0.865 -3.361 1.984 -0.023 -0.015 0.097 -0.104 0.477 -0.567 0.030

Sum of the work: 0.792 eV. Energy above the relaxed shape: 0.750 eV

CSc1cccc(CCC(=O)O)c1:

25
positions, displacements, forces, work
C 2.377 0.552 -2.534 0.000 0.000 0.000 1.615 0.340 -0.956 0.000
S 1.446 -0.513 -3.577 0.369 -0.021 -0.376 -3.854 -0.063 3.422 1.354
C -0.154 -0.421 -1.946 0.000 0.000 0.000 0.305 -0.707 -1.578 0.000
C -1.301 -1.195 -2.147 0.000 0.000 0.000 0.666 0.029 -0.556 0.000
C -2.311 -1.192 -1.198 0.000 0.000 0.000 -0.121 0.060 0.230 0.000
C -2.192 -0.425 -0.042 0.000 0.000 0.000 0.050 -0.055 -0.129 0.000
C -1.054 0.349 0.168 0.000 0.000 0.000 -0.136 -0.074 0.021 0.000
C -0.896 1.140 1.440 0.000 0.000 0.000 0.032 0.008 0.007 0.000
C -0.320 0.296 2.575 0.000 0.000 0.000 -0.003 0.008 -0.007 0.000
C 1.129 -0.048 2.365 0.000 0.000 0.000 0.044 -0.033 0.004 0.000
O 1.914 0.577 1.699 0.000 0.000 0.000 -0.025 0.007 -0.002 0.000
O 1.484 -1.152 3.053 0.000 0.000 0.000 -0.044 0.025 0.001 0.000
C -0.040 0.350 -0.791 0.000 0.000 0.000 0.744 -0.068 -0.807 0.000
H 2.047 1.584 -2.439 0.000 0.000 0.000 -0.276 -0.157 -0.186 0.000
H 2.728 0.180 -1.574 0.000 0.000 0.000 -0.248 -0.345 -0.121 0.000
H 3.188 0.503 -3.256 0.000 0.000 0.000 1.205 0.932 0.568 0.000
H -1.394 -1.794 -3.043 0.000 0.000 0.000 -0.035 0.028 0.060 0.000
H -3.197 -1.789 -1.362 0.000 0.000 0.000 0.006 -0.002 -0.011 0.000
H -2.985 -0.428 0.693 0.000 0.000 0.000 -0.006 0.009 0.008 0.000
H -0.246 1.997 1.270 0.000 0.000 0.000 0.006 0.014 -0.001 0.000
H -1.869 1.519 1.753 0.000 0.000 0.000 0.001 0.002 -0.006 0.000
H -0.369 0.841 3.521 0.000 0.000 0.000 -0.006 0.001 0.001 0.000
H -0.883 -0.625 2.709 0.000 0.000 0.000 -0.004 -0.011 0.006 0.000
H 2.427 -1.280 2.895 0.000 0.000 0.000 0.030 -0.002 -0.009 0.000
H 0.838 0.950 -0.607 0.000 0.000 0.000 0.053 0.052 0.039 0.000

Sum of the work: 1.354 eV. Energy above the relaxed shape: 1.921 eV

O=C(O)C[C@@H](O)/C=C/O:

17
positions, displacements, forces, work
O -0.523 1.975 0.481 0.053 -0.026 0.006 1.521 2.635 0.914 -0.009
C -1.356 1.153 0.462 0.021 0.058 0.020 -1.402 -4.629 -2.133 0.170
O -2.337 0.955 1.400 -0.035 0.029 0.001 0.156 -3.549 -4.716 0.057
C -1.365 0.082 -0.725 0.099 0.015 -0.075 -3.754 -1.039 3.161 0.312
C -0.034 -0.415 -1.173 0.037 -0.026 -0.070 1.084 1.774 4.090 0.146
O 0.757 0.655 -1.671 0.095 -0.029 -0.016 -0.406 2.342 1.647 0.066
C 0.622 -1.112 0.070 -0.030 -0.026 0.055 2.043 3.023 -2.307 0.133
C 1.878 -0.718 0.412 0.002 0.029 0.009 -3.550 -1.801 -0.698 0.033
O 2.443 -1.409 1.399 -0.066 -0.007 -0.021 4.461 1.127 1.489 0.167
H -2.154 1.601 1.965 0.019 -0.042 -0.070 0.714 4.443 4.438 0.242
H -1.969 0.557 -1.466 0.008 0.026 0.028 -0.142 0.333 -0.975 0.010
H -2.091 -0.815 -0.334 -0.033 -0.038 -0.026 1.923 1.899 -0.914 0.056
H -0.171 -1.143 -1.872 0.050 -0.049 0.052 -0.186 -1.590 -2.396 0.028
H 0.619 1.497 -1.020 0.042 0.078 0.013 0.283 -3.148 -2.047 0.130
H 0.120 -1.870 0.573 -0.024 0.036 0.063 -0.768 -1.239 0.789 -0.012
H 2.395 0.020 -0.129 -0.026 -0.032 -0.048 0.684 0.777 -0.388 0.012
H 3.394 -1.017 1.501 0.018 0.000 -0.045 -2.660 -1.359 0.046 0.025

Sum of the work: 1.567 eV. Energy above the relaxed shape: 1.610 eV

C=C[C@@H]1C[C@@H]1c1cccs1:

20
positions, displacements, forces, work
C -1.975 -1.440 1.369 0.079 0.274 -0.109 -12.476 -13.704 23.648 3.659
C -1.547 -1.069 0.414 -0.142 0.022 -0.080 12.101 6.487 -17.991 0.068
C -1.509 0.279 0.037 0.186 -0.008 -0.030 -10.616 0.215 6.266 1.082
C -1.520 0.713 -1.252 0.020 0.051 0.133 -2.346 -1.848 -12.293 0.888
C -0.602 1.149 -0.394 -0.030 -0.061 -0.015 9.375 10.080 2.602 0.468
C 0.888 0.959 -0.476 0.054 0.206 -0.123 -0.383 -3.547 3.074 0.565
C 1.608 0.324 0.741 0.032 -0.023 0.017 -4.593 2.524 0.342 0.100
C 2.895 -0.052 0.523 -0.021 -0.068 0.138 -0.325 3.491 -6.300 0.550
C 3.195 0.498 -0.990 0.025 0.323 -0.042 0.641 -4.067 2.371 0.699
S 1.688 0.588 -1.925 -0.098 -0.140 -0.137 2.397 1.369 1.899 0.343
H -1.801 -2.770 1.780 0.012 -0.041 0.026 -0.218 3.881 -1.398 0.099
H -2.896 -1.166 2.149 -0.052 0.055 0.119 2.800 0.364 -2.371 0.204
H -0.697 -1.587 -0.071 -0.082 0.021 -0.032 -0.722 -0.323 -0.100 -0.028
H -2.472 0.970 0.581 0.027 0.197 -0.024 2.665 -2.345 -0.773 0.186
H -2.138 1.238 -1.995 0.125 -0.097 -0.175 -0.648 0.585 1.634 0.212
H -1.080 0.028 -2.030 0.095 0.141 0.014 -0.063 -0.253 1.101 0.013
H -0.807 2.289 -0.052 -0.091 0.039 0.063 0.631 -2.537 -0.422 0.091
H 0.901 0.385 1.746 -0.262 0.109 0.027 2.303 -0.480 -2.528 0.362
H 3.717 -0.366 1.069 0.064 -0.035 -0.023 0.976 -0.554 1.280 -0.026
H 4.182 0.123 -1.403 0.091 0.129 0.074 -1.498 0.664 -0.043 0.027

Sum of the work: 9.561 eV. Energy above the relaxed shape: 9.954 eV